Calculated electron affinities of radicals (gas phase, 298.15 K, machine-learned potential, ±2 kJ/mol)

radical: anion; electron affinity (kJ/mol)
CON1CCN([NH])CC1: CON1CCN([NH-])CC1; 30